Conformers, computed (isolated molecules, atoms numbered as in the SMILES, hydrogens last, ±0.004 eV)

CC(=O)Oc1cccc(Br)c1[N+](=O)[O-]

| conformer | shape | ΔE (eV) |
| --- | --- | --- |
| 1 | C1-C2-O4-C5 171°; C2-O4-C5-C6 81°; C9-C11-N12-O13 -117° | 0.000 |
| 2 | C1-C2-O4-C5 0°; C2-O4-C5-C6 88°; C9-C11-N12-O13 -111° | 0.192 |

CC(=O)Oc1cccc(C(C)C)c1N

| conformer | shape | ΔE (eV) |
| --- | --- | --- |
| 1 | C1-C2-O4-C5 -175°; C2-O4-C5-C6 119°; C8-C9-C10-C11 103°; C9-C13-N14-H28 -11°; hydrogen bond N14-H···O3 2.11 Å | 0.000 |
| 2 | C1-C2-O4-C5 177°; C2-O4-C5-C6 -80°; C8-C9-C10-C11 -26°; C9-C13-N14-H28 169° | 0.023 |
| 3 | C1-C2-O4-C5 -4°; C2-O4-C5-C6 97°; C8-C9-C10-C11 21°; C9-C13-N14-H28 25° | 0.065 |
| 4 | C1-C2-O4-C5 178°; C2-O4-C5-C6 69°; C8-C9-C10-C11 -119°; C9-C13-N14-H28 30° | 0.080 |
| 5 | C1-C2-O4-C5 177°; C2-O4-C5-C6 -118°; C8-C9-C10-C11 115°; C9-C13-N14-H28 10°; hydrogen bond N14-H···O3 2.12 Å | 0.083 |

CC(=O)Oc1cccc(C(C)C)c1O

| conformer | shape | ΔE (eV) |
| --- | --- | --- |
| 1 | C1-C2-O4-C5 -172°; C2-O4-C5-C6 129°; C8-C9-C10-C11 -63°; C9-C13-O14-H28 -138°; hydrogen bond O14-H···O3 1.81 Å | 0.000 |
| 2 | C1-C2-O4-C5 173°; C2-O4-C5-C6 -129°; C8-C9-C10-C11 116°; C9-C13-O14-H28 139°; hydrogen bond O14-H···O3 1.80 Å | 0.008 |
| 3 | C1-C2-O4-C5 -179°; C2-O4-C5-C6 58°; C8-C9-C10-C11 -62°; C9-C13-O14-H28 176° | 0.042 |
| 4 | C1-C2-O4-C5 179°; C2-O4-C5-C6 -59°; C8-C9-C10-C11 -116°; C9-C13-O14-H28 -176° | 0.045 |
| 5 | C1-C2-O4-C5 -178°; C2-O4-C5-C6 -54°; C8-C9-C10-C11 118°; C9-C13-O14-H28 -177° | 0.048 |

CC(=O)Oc1cccc(C(F)(F)F)c1C#N

| conformer | shape | ΔE (eV) |
| --- | --- | --- |
| 1 | C1-C2-O4-C5 -171°; C2-O4-C5-C6 -107°; C8-C9-C10-F11 -118° | 0.000 |
| 2 | C1-C2-O4-C5 0°; C2-O4-C5-C6 -102°; C8-C9-C10-F11 -120° | 0.240 |

CC(=O)Oc1cccc(C(F)(F)F)c1C(N)=O

| conformer | shape | ΔE (eV) |
| --- | --- | --- |
| 1 | C1-C2-O4-C5 -179°; C2-O4-C5-C6 94°; C8-C9-C10-F11 -21°; C9-C14-C15-N16 -114°; C14-C15-N16-H24 173° | 0.000 |
| 2 | C1-C2-O4-C5 -165°; C2-O4-C5-C6 -83°; C8-C9-C10-F11 17°; C9-C14-C15-N16 -65°; C14-C15-N16-H24 13° | 0.014 |
| 3 | C1-C2-O4-C5 169°; C2-O4-C5-C6 124°; C8-C9-C10-F11 17°; C9-C14-C15-N16 -57°; C14-C15-N16-H24 -172° | 0.015 |

CC(=O)Oc1cccc(F)c1O

| conformer | shape | ΔE (eV) |
| --- | --- | --- |
| 1 | C1-C2-O4-C5 -173°; C2-O4-C5-C6 131°; C9-C11-O12-H19 -138°; hydrogen bond O12-H···O3 1.82 Å | 0.000 |
| 2 | C1-C2-O4-C5 179°; C2-O4-C5-C6 -59°; C9-C11-O12-H19 -176° | 0.057 |
| 3 | C1-C2-O4-C5 7°; C2-O4-C5-C6 -110°; C9-C11-O12-H19 -4° | 0.171 |